Geometry, computed (isolated molecules, Å, at the energy minimum)

O=C1N[C@H]([C@@H]2CO2)[C@H]1[C@@H]1CO1, C7H9NO3

20
O=C1N[C@H]([C@@H]2CO2)[C@H]1[C@@H]1CO1
H -0.6839 1.2619 0.0167
H 1.1799 -1.1546 -0.1293
N -1.1340 -0.2847 -1.3934
C 0.1940 -0.7730 0.1391
H 2.5157 2.6474 -1.3086
H 0.7921 -0.2390 2.1817
C 0.0118 -0.7453 1.6226
H -1.8923 -0.0162 -1.9984
C -0.7935 -1.7483 2.3184
C 1.5088 2.4162 -0.9885
O -1.3078 -0.4319 2.0648
O -1.4510 -2.5180 -0.7055
C -0.9331 -1.4339 -0.6825
C 0.8797 1.1753 -1.4356
H 1.1877 2.8638 -0.0560
C -0.1899 0.5282 -0.6218
O 0.5273 2.4272 -2.0277
H -0.5859 -1.9561 3.3595
H -1.2596 -2.5333 1.7389
H 1.4340 0.5142 -2.0944

Rotational constants (GHz): 2.044, 0.751, 0.608

CCc1ccccc1[C@H](C)[C@]12CCSC[C@H](/C=N/O)C[C@@H]1CCS2, C20H29NOS2

53
CCc1ccccc1[C@H](C)[C@]12CCSC[C@H](/C=N/O)C[C@@H]1CCS2
H 0.9823 0.1199 2.3724
H -0.8173 -3.1553 0.8384
H 0.7610 2.4660 0.5165
H -1.1873 1.5076 2.5937
C 0.0101 -2.8178 -1.1436
H 2.5248 2.0355 2.6109
O 4.6603 -1.5652 2.5414
C -1.1981 -2.1283 -1.7307
H -1.8038 -0.2973 2.2088
C -2.9264 -2.1529 -3.4438
H 1.1134 2.9371 -1.4052
H 0.5226 -4.2280 0.4271
H -2.7729 -1.3652 1.2064
H -0.4200 0.9369 -2.3228
H -4.4323 -0.6288 -3.2730
N 3.5032 -0.8706 2.1573
H 4.1853 2.4554 0.7191
H -3.4428 0.3690 -1.2571
H -2.6124 3.1944 1.7124
H -3.0182 0.3778 1.1106
H -1.0746 -4.4829 -0.2867
H 0.7650 -2.0982 -0.8235
C 0.2575 0.9131 -1.4674
H -1.3061 -3.5471 -3.3283
C -1.6395 3.1304 1.2307
C 3.7217 0.3824 2.1403
C 0.2542 1.6156 0.9697
C -3.5299 -1.0504 -2.8527
H 0.7083 -0.0807 -1.4781
C 2.6431 1.3508 1.7612
S -1.8334 2.3851 -0.4286
C 3.1274 2.2257 0.5840
C -0.3587 -3.7252 0.0302
C 1.3778 1.9246 -1.7124
C -2.2648 -0.4016 1.2290
H 1.5616 1.9692 -2.7858
H -3.3486 -2.6002 -4.3327
C -2.9689 -0.4888 -1.7129
S 3.0304 1.4903 -1.0691
H -1.2496 4.1384 1.1020
C -1.7754 -2.6819 -2.8764
H 4.3744 -2.4803 2.5054
C -0.5938 1.0505 -0.1833
H 1.5219 -0.1127 0.7285
H 2.6086 3.1829 0.5631
H 4.7090 0.7630 2.3990
C -1.2269 -0.3496 0.1047
H 0.4769 -3.4169 -1.9264
C -0.6574 2.2540 2.0100
C 1.3187 0.6508 1.4799
C -1.7984 -1.0003 -1.1445
H -0.0784 2.8622 2.7079
H -0.3836 -0.9622 0.4241

Rotational constants (GHz): 0.277, 0.160, 0.132